Calculated positions (Å), relaxed molecules. Atoms in no particular order

atom x y z
H1 -0.628 -0.751 1.071
H2 -0.233 -0.153 -1.963
N3 0.140 0.988 1.998
H4 -1.739 1.334 0.237
H5 1.032 -2.334 0.254
H6 1.999 0.574 0.120
O7 -0.454 0.587 2.967
C8 -0.046 0.125 0.787
C9 -0.811 0.986 -0.218
H10 -0.215 1.866 -0.472
H11 -1.671 0.871 -2.189
C12 -1.132 0.236 -1.486
C13 1.701 -1.503 0.077
F14 -1.948 -0.849 -1.191
H15 2.692 -1.726 -0.291
C16 1.316 -0.248 0.299

Bonds of each atom but hydrogen, with their lengths:
N3: O7 1.205, C8 1.499
O7: N3 1.205
C8: H1 1.089, N3 1.499, C9 1.529, C16 1.494
C9: H4 1.091, C8 1.529, H10 1.093, C12 1.508
C12: H2 1.090, C9 1.508, H11 1.090, F14 1.389
C13: H5 1.081, H15 1.080, C16 1.331
F14: C12 1.389
C16: H6 1.084, C8 1.494, C13 1.331

Double bonds: N3=O7, C13=C16

SMILES: C=C[C@H](CCF)N=O

Atoms in the order of the SMILES: C13, C16, C8, C9, C12, F14, N3, O7


atom x y z
C1 0.458 -0.392 -1.092
C2 -1.445 0.306 5.074
O3 2.338 3.020 -4.102
C4 -1.272 -1.632 2.093
H5 -3.104 0.358 3.828
O6 2.504 1.209 -5.279
C7 -0.685 -0.742 1.112
H8 -2.246 -2.057 3.891
H9 -1.229 -2.689 1.856
C10 0.669 0.989 -0.972
C11 0.847 -1.025 -2.278
C12 -2.040 0.127 3.747
C13 1.597 1.050 -3.168
C14 1.234 1.715 -2.005
H15 -0.175 -2.268 -0.220
H16 -1.603 0.860 3.074
H17 1.716 -0.793 -4.242
H18 -0.683 0.321 1.315
H19 0.695 -2.091 -2.382
N20 -0.978 0.429 6.124
C21 -1.856 -1.279 3.248
C22 1.416 -0.314 -3.324
N23 2.192 1.818 -4.267
C24 -0.151 -1.199 -0.036
H25 0.397 1.504 -0.063
H26 1.401 2.777 -1.926

Bonds of each atom but hydrogen, with their lengths:
C1: C10 1.402, C11 1.400, C24 1.462
C2: C12 1.465, N20 1.156
O3: N23 1.222
C4: C7 1.449, H9 1.084, C21 1.342
O6: N23 1.222
C7: C4 1.449, H18 1.082, C24 1.346
C10: C1 1.402, C14 1.383, H25 1.080
C11: C1 1.400, H19 1.082, C22 1.387
C12: C2 1.465, H5 1.092, H16 1.087, C21 1.503
C13: C14 1.388, C22 1.385, N23 1.467
C14: C10 1.383, C13 1.388, H26 1.078
N20: C2 1.156
C21: C4 1.342, H8 1.082, C12 1.503
C22: C11 1.387, C13 1.385, H17 1.078
N23: O3 1.222, O6 1.222, C13 1.467
C24: C1 1.462, C7 1.346, H15 1.085

Double bonds: C4=C21, O6=N23, C7=C24
Triple bond: C2#N20
Aromatic bonds: C1:C10, C1:C11, C10:C14, C11:C22, C13:C14, C13:C22

SMILES: N#CC/C=C\C=C\c1ccc([N+](=O)[O-])cc1

Atoms in the order of the SMILES: N20, C2, C12, C21, C4, C7, C24, C1, C11, C22, C13, N23, O6, O3, C14, C10


atom x y z
C1 1.085 -0.712 -1.460
H2 -1.462 2.342 1.496
H3 -1.395 1.634 -1.221
N4 2.407 -0.838 -1.233
H5 0.045 1.426 1.691
C6 -0.696 -1.331 1.081
H7 2.866 -1.663 -1.569
C8 -1.007 0.633 -1.048
P9 -1.737 0.102 0.601
S10 1.392 1.907 -0.659
H11 2.936 -0.032 -0.951
H12 -1.058 -1.684 2.046
C13 -1.045 1.365 1.731
O14 0.391 -1.591 -1.939
H15 0.362 -1.084 1.180
C16 0.468 0.626 -1.061
H17 -0.810 -2.134 0.354
H18 -1.399 -0.066 -1.784
H19 -1.346 1.100 2.745

Bonds of each atom but hydrogen, with their lengths:
C1: N4 1.347, O14 1.218, C16 1.526
N4: C1 1.347, H7 1.002, H11 1.004
C6: P9 1.835, H12 1.089, H15 1.091, H17 1.089
C8: H3 1.087, P9 1.880, C16 1.475, H18 1.088
P9: C6 1.835, C8 1.880, C13 1.831
S10: C16 1.630
C13: H2 1.088, H5 1.092, P9 1.831, H19 1.090
O14: C1 1.218
C16: C1 1.526, C8 1.475, S10 1.630

Double bonds: C1=O14, S10=C16

SMILES: CP(C)CC(=S)C(N)=O

Atoms in the order of the SMILES: C6, P9, C13, C8, C16, S10, C1, N4, O14


atom x y z
H1 1.494 -2.248 -0.914
F2 -1.043 1.205 1.975
H3 0.782 -0.980 1.124
O4 -2.170 -1.475 -0.173
C5 1.259 -0.028 -1.301
F6 -1.439 2.621 0.411
H7 -0.015 -1.764 -1.729
H8 2.228 0.144 -0.836
O9 0.526 1.572 0.437
C10 0.095 -0.934 0.281
C11 -0.464 2.106 1.164
F12 0.040 3.070 1.912
C13 0.153 0.461 -0.377
H14 1.266 0.340 -2.322
H15 -1.423 -1.839 1.653
H16 -0.776 0.672 -0.909
C17 0.753 -1.461 -1.023
C18 -1.266 -1.461 0.630

Bonds of each atom but hydrogen, with their lengths:
F2: C11 1.343
O4: C18 1.209
C5: H8 1.088, C13 1.522, H14 1.085, C17 1.545
F6: C11 1.335
O9: C11 1.339, C13 1.427
C10: H3 1.088, C13 1.543, C17 1.553, C18 1.501
C11: F2 1.343, F6 1.335, O9 1.339, F12 1.320
F12: C11 1.320
C13: C5 1.522, O9 1.427, C10 1.543, H16 1.091
C17: H1 1.086, C5 1.545, H7 1.086, C10 1.553
C18: O4 1.209, C10 1.501, H15 1.102

Double bond: O4=C18

SMILES: O=C[C@H]1CC[C@@H]1OC(F)(F)F

Atoms in the order of the SMILES: O4, C18, C10, C17, C5, C13, O9, C11, F6, F2, F12


atom x y z
H1 -0.126 3.364 -1.691
H2 -0.021 2.304 -3.095
H3 2.973 -2.937 3.003
C4 0.736 -2.599 1.690
H5 1.683 -3.883 3.765
C6 2.058 -2.880 3.585
H7 1.435 1.434 -1.210
H8 -1.302 0.246 -0.561
H9 -0.774 -2.231 0.240
H10 -2.184 3.005 -3.826
C11 -0.190 -1.666 0.965
H12 -0.876 -1.179 1.658
H13 2.229 -2.359 4.520
O14 1.133 -3.648 1.255
C15 -0.227 0.364 -0.555
O16 1.803 -0.529 0.291
C17 0.593 -0.589 0.230
O18 1.082 -2.101 2.885
C19 -2.463 3.079 -2.771
H20 -2.270 4.099 -2.426
C21 -0.374 2.357 -2.055
C22 0.356 1.349 -1.240
H23 -3.520 2.858 -2.663
O24 -1.758 2.139 -1.993

Bonds of each atom but hydrogen, with their lengths:
C4: C11 1.501, O14 1.203, O18 1.340
C6: H3 1.086, H5 1.086, H13 1.084, O18 1.432
C11: C4 1.501, H9 1.089, H12 1.090, C17 1.521
O14: C4 1.203
C15: H8 1.081, C17 1.482, C22 1.334
O16: C17 1.213
C17: C11 1.521, C15 1.482, O16 1.213
O18: C4 1.340, C6 1.432
C19: H10 1.094, H20 1.094, H23 1.085, O24 1.409
C21: H1 1.099, H2 1.100, C22 1.488, O24 1.402
C22: H7 1.083, C15 1.334, C21 1.488
O24: C19 1.409, C21 1.402

Double bonds: C4=O14, C15=C22, O16=C17

SMILES: COC/C=C/C(=O)CC(=O)OC

Atoms in the order of the SMILES: C19, O24, C21, C22, C15, C17, O16, C11, C4, O14, O18, C6


atom x y z
H1 1.263 1.944 2.352
O2 -1.740 -0.888 1.753
H3 0.061 -1.897 -1.429
O4 0.484 1.765 -0.063
C5 0.151 -0.582 0.234
H6 0.727 -1.337 0.763
C7 -1.318 -0.704 0.650
O8 -2.109 -0.550 -0.430
C9 0.066 -0.817 -1.272
S10 1.393 -0.237 -2.343
C11 1.111 0.905 2.078
H12 1.262 1.060 -2.049
C13 -1.320 -0.276 -1.606
H14 2.052 0.358 2.150
C15 0.596 0.810 0.675
H16 0.402 0.426 2.755
H17 -1.299 0.798 -1.772
H18 -1.786 -0.782 -2.445

Bonds of each atom but hydrogen, with their lengths:
O2: C7 1.195
O4: C15 1.212
C5: H6 1.087, C7 1.532, C9 1.527, C15 1.526
C7: O2 1.195, C5 1.532, O8 1.348
O8: C7 1.348, C13 1.442
C9: H3 1.091, C5 1.527, S10 1.801, C13 1.525
S10: C9 1.801, H12 1.336
C11: H1 1.085, H14 1.091, C15 1.498, H16 1.091
C13: O8 1.442, C9 1.525, H17 1.087, H18 1.085
C15: O4 1.212, C5 1.526, C11 1.498

Double bonds: O2=C7, O4=C15

SMILES: CC(=O)[C@H]1C(=O)OC[C@H]1S

Atoms in the order of the SMILES: C11, C15, O4, C5, C7, O2, O8, C13, C9, S10


atom x y z
F1 -0.774 -2.323 -1.828
H2 1.037 -1.448 1.580
C3 -0.195 -1.926 -0.712
H4 0.356 2.191 1.039
O5 -0.307 -0.583 -0.663
Cl6 -0.922 3.779 -0.929
C7 0.216 0.131 0.407
C8 -0.666 2.085 -0.790
H9 1.210 0.284 2.214
F10 1.072 -2.333 -0.728
C11 -0.022 1.556 0.252
F12 -0.797 -2.527 0.311
H13 -1.065 1.506 -1.605
C14 0.856 -0.394 1.455

Bonds of each atom but hydrogen, with their lengths:
F1: C3 1.318
C3: F1 1.318, O5 1.349, F10 1.331, F12 1.330
O5: C3 1.349, C7 1.389
Cl6: C8 1.719
C7: O5 1.389, C11 1.453, C14 1.335
C8: Cl6 1.719, C11 1.334, H13 1.076
F10: C3 1.331
C11: H4 1.080, C7 1.453, C8 1.334
F12: C3 1.330
C14: H2 1.077, C7 1.335, H9 1.078

Double bonds: C7=C14, C8=C11

SMILES: C=C(/C=C/Cl)OC(F)(F)F

Atoms in the order of the SMILES: C14, C7, C11, C8, Cl6, O5, C3, F1, F10, F12


atom x y z
N1 -4.835 -3.354 3.095
H2 0.581 -0.633 -1.111
H3 -3.102 -3.316 0.068
C4 -2.936 -2.114 1.839
C5 0.183 -0.096 -0.262
C6 3.271 2.074 -2.243
F7 3.883 1.468 -3.279
C8 0.625 1.135 0.031
C9 -1.235 -0.410 1.795
H10 4.406 3.819 -2.370
H11 -1.292 -2.132 -1.116
H12 -0.697 0.376 2.308
H13 3.108 3.741 -1.026
H14 2.683 0.241 -1.350
H15 1.495 0.935 -2.466
C16 -2.255 -1.065 2.462
C17 2.222 1.176 -1.683
C18 -0.877 -0.771 0.490
O19 1.592 1.830 -0.605
C20 3.619 3.288 -1.857
H21 -2.521 -0.781 3.470
C22 -2.581 -2.499 0.547
C23 -1.562 -1.832 -0.113
C24 -3.987 -2.800 2.532
H25 0.215 1.722 0.841

Bonds of each atom but hydrogen, with their lengths:
N1: C24 1.159
C4: C16 1.397, C22 1.394, C24 1.434
C5: H2 1.081, C8 1.340, C18 1.464
C6: F7 1.347, C17 1.490, C20 1.321
F7: C6 1.347
C8: C5 1.340, O19 1.350, H25 1.081
C9: H12 1.082, C16 1.384, C18 1.401
C16: C4 1.397, C9 1.384, H21 1.080
C17: C6 1.490, H14 1.094, H15 1.095, O19 1.410
C18: C5 1.464, C9 1.401, C23 1.399
O19: C8 1.350, C17 1.410
C20: C6 1.321, H10 1.079, H13 1.076
C22: H3 1.081, C4 1.394, C23 1.385
C23: H11 1.081, C18 1.399, C22 1.385
C24: N1 1.159, C4 1.434

Double bonds: C5=C8, C6=C20
Triple bond: N1#C24
Aromatic bonds: C4:C16, C4:C22, C9:C16, C9:C18, C18:C23, C22:C23

SMILES: C=C(F)CO/C=C/c1ccc(C#N)cc1

Atoms in the order of the SMILES: C20, C6, F7, C17, O19, C8, C5, C18, C23, C22, C4, C24, N1, C16, C9